Calculated positions (Å) and forces (eV/Å, ±0.009), distorted molecules. Atoms in the order of the SMILES, hydrogens last

## CC(=O)O[C@H]1N[C@H]1c1ccc([N+](=O)[O-])cc1

Energy above the relaxed shape: 0.298 eV

atom x y z Fx Fy Fz
C1 -0.810 -0.641 -3.032 0.005 -0.020 -0.023
C2 0.245 -1.262 -2.172 -0.030 -0.066 0.023
O3 0.227 -2.372 -1.712 0.010 0.054 -0.032
O4 1.258 -0.387 -1.943 0.014 0.007 -0.001
C5 2.268 -0.878 -1.094 -0.008 -0.013 -0.005
N6 3.057 0.139 -0.449 -0.008 0.036 -0.001
C7 2.098 -0.650 0.355 -0.021 -0.035 0.017
C8 0.830 -0.059 0.863 -0.270 0.053 0.106
C9 0.685 1.311 1.067 0.021 0.010 0.001
C10 -0.508 1.836 1.547 -0.021 -0.289 -0.026
C11 -1.548 0.965 1.821 -0.699 -1.672 0.060
N12 -2.816 1.511 2.323 0.035 0.231 0.017
O13 -3.726 0.724 2.538 -0.009 0.003 0.005
O14 -2.883 2.719 2.493 -0.052 0.031 0.017
C15 -1.503 -0.457 1.655 5.613 4.230 -1.525
C16 -0.237 -0.912 1.157 -1.691 -0.179 0.574
H17 -0.357 -0.165 -3.899 -0.007 -0.002 0.009
H18 -1.322 0.128 -2.457 -0.006 0.012 0.007
H19 -1.519 -1.402 -3.339 0.014 0.014 0.011
H20 2.782 -1.743 -1.485 -0.002 0.003 -0.004
H21 2.660 1.046 -0.675 0.009 -0.023 0.003
H22 2.579 -1.349 1.028 -0.002 0.001 0.001
H23 1.511 1.980 0.866 -0.001 0.002 0.002
H24 -0.638 2.894 1.713 -0.042 -0.023 0.017
H25 -2.273 -1.047 1.861 -2.997 -2.320 0.798
H26 -0.131 -1.974 0.986 0.143 -0.042 -0.048

## CSC(=O)C[C@H]1CO1

Energy above the relaxed shape: 1.613 eV

atom x y z Fx Fy Fz
C1 0.824 0.231 -2.900 0.941 -6.669 -1.282
S2 1.226 -0.519 -1.291 -0.460 1.268 -0.823
C3 0.400 0.730 -0.389 -1.205 1.041 2.573
O4 -0.265 1.676 -0.792 0.934 -1.128 -0.648
C5 0.454 0.538 1.161 1.804 -2.154 -0.734
C6 -0.917 0.127 1.705 5.206 -4.826 -0.301
C7 -1.139 -1.405 1.796 -6.350 6.467 1.541
O8 -0.827 -0.560 2.920 -0.084 -0.506 0.623
H9 1.121 1.151 -3.048 1.803 4.720 -0.065
H10 -0.211 0.172 -3.123 -0.882 -0.350 -0.034
H11 1.443 -0.453 -3.652 -1.507 1.399 1.338
H12 0.851 1.438 1.599 -0.174 0.544 0.138
H13 1.287 -0.286 1.405 -2.015 1.464 -0.355
H14 -1.641 0.790 1.616 -3.505 2.659 -0.531
H15 -0.523 -2.109 1.558 3.933 -3.702 -1.545
H16 -2.252 -1.621 1.758 1.561 -0.223 0.106

## C[C@H](N)C=O

Energy above the relaxed shape: 0.233 eV

atom x y z Fx Fy Fz
C1 -1.221 -0.506 0.320 0.843 1.409 1.981
C2 0.233 -0.332 -0.104 0.363 -1.104 -1.656
N3 1.143 -0.264 1.014 -0.996 0.311 0.222
C4 0.319 0.837 -1.120 2.630 1.260 2.300
O5 1.097 1.800 -0.946 -2.069 -2.211 -0.730
H6 -1.495 0.406 0.918 0.041 -0.726 -0.481
H7 -1.336 -1.351 0.996 0.005 -0.106 -0.263
H8 -1.872 -0.553 -0.506 -0.766 -0.247 -0.944
H9 0.516 -1.264 -0.694 -0.287 0.998 0.399
H10 2.069 -0.077 0.688 0.551 0.079 -0.270
H11 0.877 0.567 1.526 0.168 0.067 0.336
H12 -0.322 0.726 -1.972 -0.481 0.271 -0.892

## CC#CCC(=O)NCc1cccs1

Energy above the relaxed shape: 5.489 eV

atom x y z Fx Fy Fz
C1 0.494 -2.581 -3.333 -1.184 -9.843 -7.001
C2 0.968 -1.567 -2.778 7.630 17.437 10.055
C3 1.453 -0.470 -2.140 -3.732 -8.421 -5.502
C4 2.018 0.717 -1.521 -7.349 0.316 -0.877
C5 1.559 0.765 -0.125 0.682 5.752 6.288
O6 1.827 1.945 0.575 -1.382 -5.751 -3.358
N7 0.961 -0.277 0.530 -0.478 -0.223 -2.080
C8 0.375 -0.188 1.932 7.033 1.533 -0.620
C9 -0.892 0.417 2.026 -1.026 0.402 0.069
C10 -1.189 1.744 2.096 2.058 2.372 -0.324
C11 -2.584 1.939 2.018 0.643 3.201 0.902
C12 -3.306 0.878 2.047 -4.476 -7.575 -1.029
S13 -2.236 -0.651 1.926 -1.450 2.497 0.408
H14 0.648 -2.561 -4.470 -0.590 -0.057 1.293
H15 0.995 -3.526 -3.053 0.631 0.214 -0.061
H16 -0.443 -2.916 -3.097 -3.057 0.005 0.301
H17 1.624 1.628 -2.062 0.668 -0.823 0.757
H18 2.965 0.628 -1.588 6.733 0.032 -0.176
H19 0.688 -1.089 -0.101 0.424 1.482 1.223
H20 0.547 -1.188 2.245 -0.658 -0.800 0.795
H21 1.276 0.471 2.471 -2.562 -1.470 -1.113
H22 -0.421 2.693 2.126 -1.821 -2.987 -0.091
H23 -3.101 2.860 2.137 0.102 0.932 -0.176
H24 -4.474 0.523 1.976 3.161 1.774 0.318

## O=C/C=C\C(=O)C[SiH3]

Energy above the relaxed shape: 0.197 eV

atom x y z Fx Fy Fz
O1 2.969 2.186 2.155 -1.104 -1.038 -1.205
C2 2.299 1.399 1.462 1.794 0.497 1.702
C3 0.996 1.782 0.952 0.439 0.142 -0.063
C4 0.165 1.007 0.274 -1.719 0.166 -1.481
C5 0.386 -0.399 -0.086 -0.106 -1.548 0.999
O6 1.056 -1.126 0.635 0.169 0.172 -0.259
C7 -0.382 -1.004 -1.230 0.579 1.034 -0.965
Si8 -2.128 -1.503 -0.781 0.302 -0.388 0.894
H9 2.674 0.381 1.288 -0.113 0.200 -0.161
H10 0.785 2.809 1.095 -0.398 0.871 0.240
H11 -0.785 1.411 -0.152 0.885 -0.061 0.517
H12 0.175 -1.870 -1.598 -0.109 0.092 0.128
H13 -0.427 -0.251 -2.051 -0.138 -0.507 0.353
H14 -2.056 -2.582 0.264 -0.094 0.383 -0.382
H15 -2.830 -1.976 -1.956 -0.205 -0.144 -0.393
H16 -2.799 -0.323 -0.230 -0.182 0.131 0.074

## OB(O)[C@H]1C[C@@H]1c1ccncc1

Energy above the relaxed shape: 0.963 eV

atom x y z Fx Fy Fz
O1 -2.130 2.359 1.328 -0.055 0.885 0.309
B2 -0.942 1.818 1.825 -1.573 3.817 2.385
O3 -0.250 2.483 2.844 -0.122 -0.329 -0.635
C4 -0.466 0.515 1.424 1.325 -3.623 -1.958
C5 -1.451 -0.563 0.925 -1.545 1.055 1.222
C6 -0.738 0.151 -0.080 3.243 -0.518 -1.388
C7 0.349 -0.550 -0.910 -0.194 -0.542 2.075
C8 0.540 -0.217 -2.253 3.361 -4.508 2.159
C9 1.523 -0.978 -2.955 -0.188 0.038 2.631
N10 2.308 -1.943 -2.397 -0.803 0.697 -0.210
C11 2.111 -2.241 -1.093 -1.348 1.283 -0.337
C12 1.144 -1.578 -0.291 0.671 0.414 -3.144
H13 -2.440 3.231 1.692 0.809 -1.616 -0.533
H14 -0.618 3.326 3.115 -0.002 -0.123 -0.131
H15 0.493 0.138 1.796 -0.441 0.209 -0.109
H16 -1.280 -1.590 1.126 0.466 -0.627 0.046
H17 -2.475 -0.255 1.061 -0.237 -0.173 0.041
H18 -1.116 0.938 -0.662 -1.224 0.791 -0.331
H19 -0.003 0.483 -2.696 -2.197 2.918 -1.911
H20 1.731 -0.695 -3.939 0.354 -0.012 -1.464
H21 2.717 -3.036 -0.692 0.133 -0.060 0.095
H22 1.068 -1.914 0.702 -0.435 0.023 1.187

## O=C(O)[C@H](CCO)CCCO

Energy above the relaxed shape: 2.169 eV

atom x y z Fx Fy Fz
O1 -1.051 -2.116 -0.450 0.044 -0.012 0.036
C2 -0.739 -1.022 -0.862 0.154 0.030 -0.152
O3 -0.767 -0.725 -2.175 -0.014 -0.044 0.053
C4 -0.355 0.142 0.011 1.171 0.614 -0.478
C5 -1.606 0.988 0.294 2.489 -0.492 -0.923
C6 -2.576 -0.033 0.629 -7.512 6.725 3.474
O7 -2.512 -0.708 1.809 1.752 -1.991 -0.450
C8 0.772 0.992 -0.566 0.221 -0.148 0.002
C9 2.068 0.227 -0.822 0.021 0.098 -0.027
C10 2.623 -0.458 0.408 0.008 -0.024 -0.005
O11 2.771 0.526 1.425 0.010 -0.012 0.043
H12 -1.075 -1.522 -2.626 0.008 0.020 0.003
H13 -0.042 -0.297 0.956 0.010 -0.004 0.044
H14 -1.342 1.700 1.076 -0.313 -0.236 0.162
H15 -1.874 1.559 -0.599 -0.210 -0.225 0.079
H16 -3.596 0.834 1.087 2.007 -1.702 -1.553
H17 -3.216 -0.397 -0.110 -0.142 -1.429 -1.519
H18 -2.050 -1.466 1.437 0.312 -1.132 1.249
H19 0.436 1.450 -1.497 -0.016 -0.013 0.006
H20 0.969 1.798 0.142 -0.009 -0.020 -0.009
H21 1.916 -0.527 -1.598 0.000 -0.010 -0.005
H22 2.817 0.925 -1.200 0.021 -0.019 -0.001
H23 3.587 -0.915 0.169 -0.007 0.002 0.005
H24 1.951 -1.255 0.742 0.005 0.011 -0.005
H25 3.121 0.103 2.211 -0.009 0.013 -0.030

## O=C1N[C@H](c2ccccc2)[C@H]1Br

Energy above the relaxed shape: 1.281 eV

atom x y z Fx Fy Fz
O1 -0.792 -0.806 -3.911 0.171 -0.078 -6.816
C2 -0.676 -0.805 -2.791 -1.818 0.087 9.181
N3 -1.467 -0.152 -1.765 0.461 0.493 -1.541
C4 -0.841 -0.794 -0.598 -2.880 -2.563 -1.154
C5 -0.187 0.046 0.388 -1.299 -2.005 -0.300
C6 -0.176 -0.360 1.670 -0.050 -1.720 3.143
C7 0.504 0.385 2.649 -0.194 -0.928 -0.260
C8 1.164 1.524 2.311 -0.123 2.395 -3.557
C9 1.101 2.017 0.911 -0.927 -3.095 2.437
C10 0.399 1.164 0.005 3.279 4.940 1.007
C11 0.011 -1.618 -1.601 0.480 1.884 -0.849
Br12 -0.168 -3.464 -1.695 -0.157 -0.977 0.052
H13 -2.203 0.576 -1.892 1.001 -0.878 0.492
H14 -1.574 -1.528 -0.097 0.956 1.138 -0.517
H15 -0.649 -1.341 1.992 0.514 1.410 -0.610
H16 0.584 0.019 3.650 -0.204 -0.176 0.456
H17 1.644 2.181 2.996 0.383 0.002 0.696
H18 1.612 2.920 0.643 -0.024 0.158 -0.263
H19 0.439 1.513 -0.978 -0.394 0.066 -1.640
H20 1.039 -1.345 -1.508 0.826 -0.151 0.040